**Bonds broken and formed, computed (isolated molecules, 298.15 K, bond dissociation enthalpies in kcal/mol, ±0.5 kcal/mol)**

Cc1cccc2ccc(F)cc12 + hydrogen fluoride (F) → fluorine (FF) + 1-methylnaphthalene (Cc1cccc2ccccc12)
Broken: F-C in Cc1cccc2ccc(F)cc12 126.6, F-H in hydrogen fluoride (F) 136.3
Formed: F-F in fluorine (FF) 38.3, C-H in 1-methylnaphthalene (Cc1cccc2ccccc12) 112.6
ΔH = 262.9 - 150.9 = 112.0 kcal/mol

CCC(Cl)C#N + hydrogen fluoride (F) → N#CC(Cl)CF + methane (C)
Broken: C-C in CCC(Cl)C#N 91.4, F-H in hydrogen fluoride (F) 136.3
Formed: C-F in N#CC(Cl)CF 110.4, C-H in methane (C) 104.7
ΔH = 227.7 - 215.1 = 12.6 kcal/mol

NC(O)(CCCl)C(F)F + chloromethane (CCl) → CC(N)(O)CCCl + FC(F)Cl
Broken: C-C in NC(O)(CCCl)C(F)F 89.5, C-Cl in chloromethane (CCl) 83.6
Formed: C-C in CC(N)(O)CCCl 85.5, C-Cl in FC(F)Cl 86.2
ΔH = 173.1 - 171.7 = 1.4 kcal/mol

C=CC(N=C=O)C(C)(C)C + hydrogen peroxide (OO) → C=CC(N=C=O)C(C)(C)O + methanol (CO)
Broken: C-C in C=CC(N=C=O)C(C)(C)C 88.2, O-O in hydrogen peroxide (OO) 50.1
Formed: C-O in C=CC(N=C=O)C(C)(C)O 98.1, C-O in methanol (CO) 91.8
ΔH = 138.3 - 189.9 = -51.6 kcal/mol

C#CCC=CCC(=O)O + chlorine (ClCl) → C#CCC=CC(Cl)C(=O)O + hydrogen chloride (Cl)
Broken: C-H in C#CCC=CCC(=O)O 81.7, Cl-Cl in chlorine (ClCl) 57.8
Formed: C-Cl in C#CCC=CC(Cl)C(=O)O 61.7, H-Cl in hydrogen chloride (Cl) 103.0
ΔH = 139.5 - 164.7 = -25.2 kcal/mol